# Conformers, calculated (gas phase, atoms numbered as in the SMILES, hydrogens last, ±0.1 kcal/mol)

## Cc1nc(/N=C\n2nnc(C(F)F)n2)ns1

conformer: shape | relative energy (kcal/mol)
1: N3-C4-N5-C6 -77°; N5-C6-N7-N8 174°; N9-C10-C11-F12 118° | 0.00
2: N3-C4-N5-C6 82°; N5-C6-N7-N8 -177°; N9-C10-C11-F12 123° | 0.31
3: N3-C4-N5-C6 -92°; N5-C6-N7-N8 -178°; N9-C10-C11-F12 -63° | 0.35
4: N3-C4-N5-C6 87°; N5-C6-N7-N8 1°; N9-C10-C11-F12 124° | 0.69
5: N3-C4-N5-C6 82°; N5-C6-N7-N8 4°; N9-C10-C11-F12 -62° | 0.80

## Cc1nc(/N=N/c2cccnc2)c(NN)c2c1CCN2

1: N3-C4-N5-N6 -20°; N5-N6-C7-C8 -15°; C4-C13-N14-N15 136°; C13-N14-N15-H29 159°; hydrogen bond N14-H···N5 2.22 Å | 0.00
2: N3-C4-N5-N6 175°; N5-N6-C7-C8 -1°; C4-C13-N14-N15 -157°; C13-N14-N15-H29 90°; hydrogen bond N14-H···N6 1.87 Å | 0.35
3: N3-C4-N5-N6 179°; N5-N6-C7-C8 -165°; C4-C13-N14-N15 -159°; C13-N14-N15-H29 90°; hydrogen bond N14-H···N6 1.87 Å | 1.79
4: N3-C4-N5-N6 26°; N5-N6-C7-C8 12°; C4-C13-N14-N15 57°; C13-N14-N15-H29 33° | 5.16
5: N3-C4-N5-N6 -27°; N5-N6-C7-C8 -16°; C4-C13-N14-N15 -36°; C13-N14-N15-H29 77° | 5.68

## Cc1nc(NC(=O)Nc2ccccc2C#COC(F)(F)F)n[nH]1

1: N3-C4-N5-C6 -175°; C4-N5-C6-O7 175°; N5-C6-N8-C9 180°; C6-N8-C9-C10 -11°; C16-O17-C18-F19 57°; hydrogen bond N8-H···N22 1.93 Å | 0.00
2: N3-C4-N5-C6 -2°; C4-N5-C6-O7 -178°; N5-C6-N8-C9 -180°; C6-N8-C9-C10 -1°; C16-O17-C18-F19 -180°; hydrogen bond N8-H···N3 1.97 Å | 0.04
3: N3-C4-N5-C6 2°; C4-N5-C6-O7 178°; N5-C6-N8-C9 180°; C6-N8-C9-C10 -5°; C16-O17-C18-F19 -180°; hydrogen bond N8-H···N3 1.96 Å | 0.08
4: N3-C4-N5-C6 -3°; C4-N5-C6-O7 -178°; N5-C6-N8-C9 180°; C6-N8-C9-C10 6°; C16-O17-C18-F19 -61°; hydrogen bond N8-H···N3 1.95 Å | 0.61
5: N3-C4-N5-C6 180°; C4-N5-C6-O7 -180°; N5-C6-N8-C9 -180°; C6-N8-C9-C10 0°; C16-O17-C18-F19 -61°; hydrogen bond N8-H···N22 1.90 Å | 0.63

## Cc1nc(NC(=O)c2c(CN)cnnc2C#N)cc2ncsc12

1: N3-C4-N5-C6 -174°; C4-N5-C6-O7 -2°; N5-C6-C8-C9 -50°; C8-C9-C10-N11 76°; C9-C10-N11-H30 67°; hydrogen bond N5-H···N11 1.97 Å | 0.00
2: N3-C4-N5-C6 180°; C4-N5-C6-O7 -5°; N5-C6-C8-C9 130°; C8-C9-C10-N11 91°; C9-C10-N11-H30 -73°; hydrogen bond N11-H···O7 2.30 Å | 0.43
3: N3-C4-N5-C6 175°; C4-N5-C6-O7 2°; N5-C6-C8-C9 126°; C8-C9-C10-N11 -56°; C9-C10-N11-H30 160° | 1.05
4: N3-C4-N5-C6 -179°; C4-N5-C6-O7 -5°; N5-C6-C8-C9 126°; C8-C9-C10-N11 -179°; C9-C10-N11-H30 160° | 1.83
5: N3-C4-N5-C6 -25°; C4-N5-C6-O7 173°; N5-C6-C8-C9 125°; C8-C9-C10-N11 84°; C9-C10-N11-H30 -59°; hydrogen bond N11-H···O7 2.25 Å | 1.96

## Cc1nc(NC(=O)c2cccnc2)n(C(F)F)c1CO

1: N3-C4-N5-C6 124°; C4-N5-C6-O7 16°; N5-C6-C8-C9 160°; C4-N14-C15-F16 133°; N14-C18-C19-O20 81° | 0.00
2: N3-C4-N5-C6 126°; C4-N5-C6-O7 16°; N5-C6-C8-C9 165°; C4-N14-C15-F16 133°; N14-C18-C19-O20 81° | 0.00
3: N3-C4-N5-C6 -126°; C4-N5-C6-O7 -15°; N5-C6-C8-C9 19°; C4-N14-C15-F16 120°; N14-C18-C19-O20 85° | 0.94
4: N3-C4-N5-C6 125°; C4-N5-C6-O7 9°; N5-C6-C8-C9 -25°; C4-N14-C15-F16 -34°; N14-C18-C19-O20 56° | 2.29
5: N3-C4-N5-C6 -129°; C4-N5-C6-O7 -7°; N5-C6-C8-C9 25°; C4-N14-C15-F16 47°; N14-C18-C19-O20 79° | 3.88

## Cc1nc(NC(=O)c2cncn2C(=O)O)nc([C@@H](O)Cl)c1CN

1: N3-C4-N5-C6 15°; C4-N5-C6-O7 5°; N5-C6-C8-C9 12°; C11-N12-C13-O14 -5°; N12-C13-O15-H30 -1°; hydrogen bond O15-H···O7 1.52 Å; hydrogen bond O19-H···N16 2.06 Å | 0.00
2: N3-C4-N5-C6 178°; C4-N5-C6-O7 -149°; N5-C6-C8-C9 22°; C11-N12-C13-O14 -10°; N12-C13-O15-H30 -5°; hydrogen bond O15-H···O7 1.55 Å; hydrogen bond O19-H···N23 1.76 Å | 0.98
3: N3-C4-N5-C6 174°; C4-N5-C6-O7 -147°; N5-C6-C8-C9 24°; C11-N12-C13-O14 -11°; N12-C13-O15-H30 -4°; hydrogen bond O15-H···O7 1.56 Å; hydrogen bond O19-H···N16 2.05 Å | 1.16
4: N3-C4-N5-C6 0°; C4-N5-C6-O7 -174°; N5-C6-C8-C9 -115°; C11-N12-C13-O14 -175°; N12-C13-O15-H30 -177°; hydrogen bond O19-H···N23 1.77 Å | 1.51
5: N3-C4-N5-C6 169°; C4-N5-C6-O7 177°; N5-C6-C8-C9 111°; C11-N12-C13-O14 0°; N12-C13-O15-H30 -179°; hydrogen bond O19-H···N16 2.14 Å | 2.82